## Computed conformers (gas phase, atoms numbered as in the SMILES, hydrogens last, ±0.4 kJ/mol)

### Cc1ccc([C@@H](CO)CBr)cc1

conformer: shape, energy above the lowest (kJ/mol)
1: C4-C5-C6-C7 95°; C5-C6-C7-O8 62°; C6-C7-O8-H21 -66°; C5-C6-C9-Br10 166°, 0.0
2: C4-C5-C6-C7 116°; C5-C6-C7-O8 -59°; C6-C7-O8-H21 55°; C5-C6-C9-Br10 64°, 2.0
3: C4-C5-C6-C7 -63°; C5-C6-C7-O8 70°; C6-C7-O8-H21 172°; C5-C6-C9-Br10 171°, 2.9
4: C4-C5-C6-C7 130°; C5-C6-C7-O8 179°; C6-C7-O8-H21 -85°; C5-C6-C9-Br10 -77°, 3.1
5: C4-C5-C6-C7 123°; C5-C6-C7-O8 -153°; C6-C7-O8-H21 -62°; C5-C6-C9-Br10 178°, 5.3

### C#C[C@@H]1C=CCC[C@@H]1C(F)(F)F

1: C7-C8-C9-F10 -51°, 0.0
2: C7-C8-C9-F10 40°, 11.4

### C#C[C@@H]1C=CCC[C@H]1C(F)(F)F

1: C7-C8-C9-F10 60°, 0.0
2: C7-C8-C9-F10 -170°, 1.6

### COc1ccc(C[C@@H](O)CF)cc1

1: C1-O2-C3-C4 -180°; C5-C6-C7-C8 105°; C6-C7-C8-O9 176°; C7-C8-O9-H22 173°; C7-C8-C10-F11 -178°, 0.0
2: C1-O2-C3-C4 178°; C5-C6-C7-C8 98°; C6-C7-C8-O9 174°; C7-C8-O9-H22 70°; C7-C8-C10-F11 -62°, 0.2
3: C1-O2-C3-C4 -1°; C5-C6-C7-C8 -96°; C6-C7-C8-O9 62°; C7-C8-O9-H22 -51°; C7-C8-C10-F11 64°, 0.7
4: C1-O2-C3-C4 179°; C5-C6-C7-C8 70°; C6-C7-C8-O9 -71°; C7-C8-O9-H22 173°; C7-C8-C10-F11 179°, 1.8
5: C1-O2-C3-C4 0°; C5-C6-C7-C8 103°; C6-C7-C8-O9 69°; C7-C8-O9-H22 176°; C7-C8-C10-F11 -177°, 2.7